**Reaction enthalpies from bond strengths (calculated, isolated molecules, 298.15 K, bond dissociation enthalpies in kcal/mol, ±0.5 kcal/mol)**

CSC(N)C(=O)NCC(N)=O + hydrogen ([H][H]) -> NC(=O)CNC=O + CSCN: ΔH -0.9 kcal/mol
  broken: C-C in CSC(N)C(=O)NCC(N)=O 80.2, H-H in hydrogen ([H][H]) 104.1
  formed: C-H in NC(=O)CNC=O 95.2, C-H in CSCN 90.0

CSC(N)C(=O)NCC=O + hydrogen sulfide (S) -> NS + CSCC(=O)NCC=O: ΔH 11.2 kcal/mol
  broken: N-C in CSC(N)C(=O)NCC=O 75.9, S-H in hydrogen sulfide (S) 90.9
  formed: N-S in NS 66.6, C-H in CSCC(=O)NCC=O 89.0

CSC(N)C(=O)NCN(C)C + hydrogen bromide (Br) -> CN(C)CBr + CSC(N)C(N)=O: ΔH -5.2 kcal/mol
  broken: C-N in CSC(N)C(=O)NCN(C)C 89.1, Br-H in hydrogen bromide (Br) 87.2
  formed: C-Br in CN(C)CBr 69.2, N-H in CSC(N)C(N)=O 112.3